**Deprotonation enthalpies, computed (gas phase, 298.15 K, from a machine-learned potential, ±0.5 kcal/mol)**

CSCC(=O)NCc1ccc(C#N)cc1:

| ion formed | atom | deprotonation enthalpy (kcal/mol) |
| --- | --- | --- |
| CSCC(=O)[N-]Cc1ccc(C#N)cc1 | N | 346.2 |
| CS[CH-]C(=O)NCc1ccc(C#N)cc1 | C | 353.3 |

CSCNC(=O)CBr:

| ion formed | atom | deprotonation enthalpy (kcal/mol) |
| --- | --- | --- |
| CSC[N-]C(=O)CBr | N | 346.5 |
| CSCNC(=O)[CH-]Br | C | 359.5 |

CSCNC(=O)CC#N:

| ion formed | atom | deprotonation enthalpy (kcal/mol) |
| --- | --- | --- |
| CSCNC(=O)[CH-]C#N | C | 338.7 |
| CSC[N-]C(=O)CC#N | N | 342.0 |